Isomers (computed, isolated molecules, 298.15 K)

C17H20N2OS (±1.3 kJ/mol)

isomer: relative enthalpy (kJ/mol)
c1ccc(OCc2nc3c(s2)CC[C@@H]2NCCC[C@@H]32)cc1: 0
c1ccc(OCc2nc3c(s2)CC[C@@H]2NCCC[C@H]32)cc1: 4

C8H20N2Si (±0.9 kJ/mol)

C/N=C(\C[Si](C)(C)C)N(C)C: 0
C/N=C(/C[Si](C)(C)C)N(C)C: 22

C9H12BN7O4 (±4 kJ/mol)

CN(C(=O)Nc1cccnn1)c1cc(NO)n(B(O)O)n1: 62
C/C(=N\O)c1nnc(Oc2ncc(C)nc2N)n1B(O)O: 0

C8H16O2 (±0.8 kJ/mol)

COC[C@@H]1CC[C@@H]1CCO: 9
COC[C@@H]1CC[C@H]1CCO: 0

C9H10O3 (±2 kJ/mol)

C#C/C=C/OCC(=C)OC(C)=O: 241
C#CCCC(=O)C(=O)CC(C)=O: 149
CC#CCOC(=O)OCC#CC: 263
c1ccc(OC2COOC2)cc1: 272
C=C[C@@H](C#CC)O/C=C/C(=O)O: 198
C#CCCC(=O)/C=C(\O)[C@@H]1CO1: 248
C#C/C=C/O[C@@H](C=C)CC(=O)O: 206
O=C(COO)Cc1ccccc1: 224
COc1ccc(C(=O)CO)cc1: 0
C#CCC(O)(O)Cc1ccco1: 154
CC#CCC(=O)C(=O)CC(C)=O: 141
CC(=O)/C=C/C=C/C=C/C(=O)O: 14

C8H16N2OS (±0.9 kJ/mol)

CC(=O)N[C@@H](N)[C@@H]1CCCSC1: 3
CC(=O)N[C@@H](N)[C@H]1CCCSC1: 0